Computed electron affinities of radicals (isolated molecules, 298.15 K, ±0.03 eV)

{"radical": "[CH2]C(=O)Nc1cccc(C(=O)NCNC(C)=O)c1", "anion": "[CH2-]C(=O)Nc1cccc(C(=O)NCNC(C)=O)c1", "electron_affinity_ev": 2.118}
{"radical": "[CH2]C(=O)NCNC(=O)c1cccc(NC(C)=O)c1", "anion": "[CH2-]C(=O)NCNC(=O)c1cccc(NC(C)=O)c1", "electron_affinity_ev": 2.296}
{"radical": "[CH2]S(=O)(=O)c1cccc(C(N)=O)n1", "anion": "[CH2-]S(=O)(=O)c1cccc(C(N)=O)n1", "electron_affinity_ev": 2.699}
{"radical": "CC(=O)[N]CNC(=O)c1cccc(NC(C)=O)c1", "anion": "CC(=O)[N-]CNC(=O)c1cccc(NC(C)=O)c1", "electron_affinity_ev": 3.358}
{"radical": "CC(=O)[N]c1cccc(C(=O)NCNC(C)=O)c1", "anion": "CC(=O)[N-]c1cccc(C(=O)NCNC(C)=O)c1", "electron_affinity_ev": 3.421}
{"radical": "CS(=O)(=O)c1cccc(C([NH])=O)n1", "anion": "CS(=O)(=O)c1cccc(C([NH-])=O)n1", "electron_affinity_ev": 3.478}
{"radical": "CC(=O)NC[N]C(=O)c1cccc(NC(C)=O)c1", "anion": "CC(=O)NC[N-]C(=O)c1cccc(NC(C)=O)c1", "electron_affinity_ev": 3.547}